# Computed tautomers (gas phase, 298.15 K, machine-learned potential, ±0.5 kcal/mol)

tautomer A	tautomer B	ΔH (A to B) (kcal/mol)	ΔG (A to B) (kcal/mol)	B at equilibrium (%)
CCCC(CC=O)S(C)=O	CCCC(C=CO)S(C)=O	4.2	4.9	<1